Relaxed molecules, computed positions (nm). Atoms in no particular order

Positions:
H1 0.2458 0.1609 -0.0749
C2 -0.0499 0.0435 0.0561
H3 0.2349 -0.0437 -0.3543
H4 -0.2939 0.0278 0.1401
N5 0.2527 -0.0042 -0.2630
H6 0.1110 0.1737 0.1219
O7 -0.3073 -0.2308 0.2020
C8 -0.2100 -0.1606 0.1942
C9 0.0783 0.1134 0.0385
C10 0.1259 0.0252 -0.1959
H11 0.0659 0.0868 -0.2632
H12 -0.2442 0.0149 0.3105
O13 -0.1132 -0.0150 -0.0285
C14 -0.2179 -0.0101 0.2080
C15 0.1533 0.1047 -0.0721
O16 -0.0920 0.0522 0.1844
H17 0.3039 -0.0744 -0.2111
H18 -0.1087 -0.2021 0.1796
H19 0.0654 -0.0623 -0.1724

Bonds of each atom but hydrogen, with their lengths:
C2: C9 0.1471, O13 0.1208, O16 0.1353
N5: H3 0.1011, C10 0.1464, H17 0.1012
O7: C8 0.1202
C8: O7 0.1202, C14 0.1513, H18 0.1104
C9: C2 0.1471, H6 0.1080, C15 0.1339
C10: N5 0.1464, H11 0.1092, C15 0.1497, H19 0.1089
O13: C2 0.1208
C14: H4 0.1087, C8 0.1513, H12 0.1087, O16 0.1424
C15: H1 0.1083, C9 0.1339, C10 0.1497
O16: C2 0.1353, C14 0.1424

Double bonds: C2=O13, O7=C8, C9=C15

SMILES: NC/C=C\C(=O)OCC=O

Atoms in the order of the SMILES: N5, C10, C15, C9, C2, O13, O16, C14, C8, O7


Positions:
H1 0.0754 0.0292 0.1570
C2 -0.1277 -0.1944 -0.1367
N3 -0.1859 -0.1189 0.1967
C4 0.1095 0.0438 0.0538
C5 -0.0849 -0.0833 -0.0423
C6 0.0678 -0.0725 -0.0334
F7 -0.0812 -0.3132 -0.0979
H8 0.2187 0.0517 0.0553
F9 -0.0809 -0.1708 -0.2595
F10 -0.2603 -0.2032 -0.1448
H11 0.0338 0.3595 0.0313
H12 0.1089 -0.1651 0.0069
H13 0.0445 0.2629 0.1801
O14 0.0522 0.1608 0.0001
C15 0.0822 0.2744 0.0781
C16 -0.1440 -0.1045 0.0900
H17 0.1901 0.2919 0.0820
H18 -0.1249 0.0097 -0.0828
H19 0.1067 -0.0583 -0.1340

Bonds of each atom but hydrogen, with their lengths:
C2: C5 0.1519, F7 0.1333, F9 0.1335, F10 0.1331
N3: C16 0.1155
C4: H1 0.1097, C6 0.1512, H8 0.1095, O14 0.1409
C5: C2 0.1519, C6 0.1533, C16 0.1464, H18 0.1090
C6: C4 0.1512, C5 0.1533, H12 0.1090, H19 0.1088
F7: C2 0.1333
F9: C2 0.1335
F10: C2 0.1331
O14: C4 0.1409, C15 0.1410
C15: H11 0.1085, H13 0.1094, O14 0.1410, H17 0.1094
C16: N3 0.1155, C5 0.1464

Triple bond: N3#C16

SMILES: COCC[C@H](C#N)C(F)(F)F

Atoms in the order of the SMILES: C15, O14, C4, C6, C5, C16, N3, C2, F7, F9, F10


Positions:
H1 0.2558 0.1291 0.2372
C2 0.2680 -0.1416 -0.0267
H3 -0.1322 0.2379 0.0075
H4 -0.2140 -0.1430 0.0972
N5 -0.1564 0.0348 0.0098
H6 -0.0588 -0.0781 0.1536
C7 -0.2523 -0.0078 -0.2149
C8 0.1645 -0.0494 -0.0335
C9 -0.2748 0.0423 -0.0729
C10 0.3548 -0.0439 0.1586
C11 -0.0774 0.1455 0.0229
H12 0.2759 -0.2194 -0.1016
H13 -0.2220 -0.1125 -0.2148
H14 0.0865 0.2556 0.0831
N15 0.3626 -0.1416 0.0676
H16 -0.0685 -0.1594 -0.0024
H17 -0.3437 0.0008 -0.2737
H18 -0.3076 0.1464 -0.0752
C19 0.0528 0.1558 0.0585
H20 0.4321 -0.0437 0.2344
C21 0.1550 0.0514 0.0631
H22 -0.1743 0.0504 -0.2637
C23 0.2558 0.0531 0.1602
C24 -0.1220 -0.0933 0.0663
H25 -0.3540 -0.0159 -0.0251
H26 0.0939 -0.0535 -0.1153

Bonds of each atom but hydrogen, with their lengths:
C2: C8 0.1388, H12 0.1083, N15 0.1336
N5: C9 0.1446, C11 0.1366, C24 0.1442
C7: C9 0.1523, H13 0.1090, H17 0.1090, H22 0.1089
C8: C2 0.1388, C21 0.1399, H26 0.1081
C9: N5 0.1446, C7 0.1523, H18 0.1092, H25 0.1093
C10: N15 0.1337, H20 0.1083, C23 0.1386
C11: H3 0.1085, N5 0.1366, C19 0.1354
N15: C2 0.1336, C10 0.1337
C19: C11 0.1354, H14 0.1082, C21 0.1462
C21: C8 0.1399, C19 0.1462, C23 0.1400
C23: H1 0.1082, C10 0.1386, C21 0.1400
C24: H4 0.1090, N5 0.1442, H6 0.1088, H16 0.1093

Double bond: C11=C19
Aromatic bonds: C2:C8, C2:N15, C8:C21, C10:N15, C10:C23, C21:C23

SMILES: CCN(C)/C=C\c1ccncc1

Atoms in the order of the SMILES: C7, C9, N5, C24, C11, C19, C21, C23, C10, N15, C2, C8


Positions:
N1 0.1410 -0.1275 -0.1090
H2 -0.0580 0.0641 0.3060
H3 -0.2309 0.0610 0.2403
H4 0.1220 0.0733 -0.1851
H5 0.0987 0.1155 0.0031
H6 -0.2714 0.0336 0.0059
H7 -0.1450 0.1041 -0.0959
H8 -0.1506 -0.0698 -0.0715
C9 0.1118 -0.0965 0.0087
C10 0.1406 -0.0296 -0.2161
Br11 0.1126 -0.2398 0.1375
H12 0.2366 -0.0348 -0.2669
H13 0.1259 0.0477 0.1638
C14 -0.1245 0.0562 0.2211
C15 -0.0775 0.0402 0.0975
C16 -0.1666 0.0264 -0.0223
H17 0.0641 -0.0589 -0.2879
C18 0.0709 0.0348 0.0709

Bonds of each atom but hydrogen, with their lengths:
N1: C9 0.1252, C10 0.1451
C9: N1 0.1252, Br11 0.1927, C18 0.1509
C10: N1 0.1451, H4 0.1091, H12 0.1087, H17 0.1089
Br11: C9 0.1927
C14: H2 0.1081, H3 0.1082, C15 0.1332
C15: C14 0.1332, C16 0.1499, C18 0.1509
C16: H6 0.1088, H7 0.1092, H8 0.1092, C15 0.1499
C18: H5 0.1090, C9 0.1509, H13 0.1087, C15 0.1509

Double bonds: N1=C9, C14=C15

SMILES: C=C(C)C/C(Br)=N\C

Atoms in the order of the SMILES: C14, C15, C16, C18, C9, Br11, N1, C10


Positions:
H1 0.1110 -0.1607 -0.2753
C2 0.0438 0.1832 0.1954
O3 0.0423 0.2195 -0.0606
H4 -0.1645 -0.1396 -0.0240
H5 0.1107 0.0988 0.1810
H6 0.1999 -0.2275 -0.0492
C7 -0.0957 -0.0554 -0.0229
C8 0.0353 -0.0820 -0.0825
C9 -0.1413 0.0573 0.0329
O10 -0.1463 0.3107 0.0731
H11 0.0351 -0.2904 -0.0039
H12 -0.0532 -0.2243 -0.2286
S13 -0.0508 0.2070 0.0479
H14 0.1045 0.0004 -0.0874
C15 0.0405 -0.1815 -0.1964
H16 0.1002 0.2751 0.2100
H17 -0.0239 0.1664 0.2787
C18 0.0931 -0.2208 -0.0625
H19 -0.2408 0.0642 0.0746

Bonds of each atom but hydrogen, with their lengths:
C2: H5 0.1087, S13 0.1768, H16 0.1088, H17 0.1086
O3: S13 0.1435
C7: H4 0.1087, C8 0.1464, C9 0.1338
C8: C7 0.1464, H14 0.1077, C15 0.1513, C18 0.1517
C9: C7 0.1338, S13 0.1756, H19 0.1081
O10: S13 0.1432
S13: C2 0.1768, O3 0.1435, C9 0.1756, O10 0.1432
C15: H1 0.1078, C8 0.1513, H12 0.1079, C18 0.1491
C18: H6 0.1078, C8 0.1517, H11 0.1079, C15 0.1491

Double bonds: O3=S13, C7=C9, O10=S13

SMILES: CS(=O)(=O)/C=C\C1CC1

Atoms in the order of the SMILES: C2, S13, O10, O3, C9, C7, C8, C15, C18


Positions:
H1 -0.0305 0.0590 0.2182
C2 -0.3291 0.0596 0.0668
O3 -0.0675 -0.1839 0.3094
H4 -0.4002 0.1421 0.0627
H5 0.0576 -0.3015 0.1836
N6 0.3859 0.0357 -0.2891
H7 0.1501 0.0983 0.0994
O8 0.3790 0.0055 -0.4073
C9 -0.0915 -0.1387 0.1762
C10 -0.2222 0.0699 -0.0382
H11 -0.3868 -0.0323 0.0533
C12 0.2659 0.0710 -0.0776
C13 0.0250 0.0080 -0.2023
C14 0.0364 -0.1993 0.2121
O15 0.4893 0.0640 -0.2303
H16 0.1432 -0.0197 -0.3806
C17 -0.2483 0.0583 0.1977
H18 0.3606 0.0952 -0.0319
H19 0.1223 -0.1352 0.2271
H20 -0.2411 0.1598 0.2365
H21 -0.0682 -0.0189 -0.2501
H22 -0.2431 0.0940 -0.1416
C23 -0.1074 0.0100 0.1583
C24 0.2611 0.0382 -0.2121
C25 -0.0999 0.0448 0.0108
C26 0.0252 0.0414 -0.0662
C27 0.1475 0.0719 -0.0053
H28 -0.1630 -0.1998 0.1214
C29 0.1422 0.0065 -0.2760
H30 -0.2922 -0.0040 0.2754

Bonds of each atom but hydrogen, with their lengths:
C2: H4 0.1090, C10 0.1502, H11 0.1093, C17 0.1538
O3: C9 0.1427, C14 0.1432
N6: O8 0.1222, O15 0.1223, C24 0.1467
O8: N6 0.1222
C9: O3 0.1427, C14 0.1460, C23 0.1506, H28 0.1089
C10: C2 0.1502, H22 0.1082, C25 0.1341
C12: H18 0.1079, C24 0.1385, C27 0.1387
C13: H21 0.1081, C26 0.1401, C29 0.1385
C14: O3 0.1432, H5 0.1082, C9 0.1460, H19 0.1082
O15: N6 0.1223
C17: C2 0.1538, H20 0.1089, C23 0.1541, H30 0.1088
C23: H1 0.1091, C9 0.1506, C17 0.1541, C25 0.1517
C24: N6 0.1467, C12 0.1385, C29 0.1387
C25: C10 0.1341, C23 0.1517, C26 0.1469
C26: C13 0.1401, C25 0.1469, C27 0.1400
C27: H7 0.1080, C12 0.1387, C26 0.1400
C29: C13 0.1385, H16 0.1078, C24 0.1387

Double bonds: N6=O8, C10=C25
Aromatic bonds: C12:C24, C12:C27, C13:C26, C13:C29, C24:C29, C26:C27

SMILES: O=[N+]([O-])c1ccc(C2=CCC[C@H]2[C@H]2CO2)cc1

Atoms in the order of the SMILES: O8, N6, O15, C24, C29, C13, C26, C25, C10, C2, C17, C23, C9, C14, O3, C27, C12


Positions:
H1 0.2472 -0.0475 0.1266
Cl2 -0.4183 0.2664 0.0269
H3 -0.2320 0.1512 -0.1595
H4 -0.1753 0.3304 -0.0223
H5 0.2896 -0.0233 -0.0402
H6 -0.1532 -0.0745 -0.0784
O7 -0.1158 0.2548 -0.0237
H8 0.3150 -0.2731 -0.0707
C9 0.2439 -0.0953 0.0283
H10 0.0712 0.1113 0.0129
C11 0.0986 -0.1081 -0.0104
O12 0.0478 -0.2151 -0.0371
C13 -0.1068 0.0197 -0.0511
C14 -0.3101 0.1245 0.0372
H15 -0.3693 0.0371 0.0114
H16 -0.2754 0.1179 0.1398
C17 -0.1924 0.1417 -0.0576
H18 0.4226 -0.2126 0.0558
C19 0.3184 -0.2273 0.0280
C20 0.0212 0.0191 -0.0139
H21 0.2733 -0.2973 0.0979

Bonds of each atom but hydrogen, with their lengths:
Cl2: C14 0.1787
O7: H4 0.0962, C17 0.1407
C9: H1 0.1094, H5 0.1094, C11 0.1509, C19 0.1516
C11: C9 0.1509, O12 0.1214, C20 0.1489
O12: C11 0.1214
C13: H6 0.1085, C17 0.1492, C20 0.1333
C14: Cl2 0.1787, H15 0.1087, H16 0.1085, C17 0.1521
C17: H3 0.1097, O7 0.1407, C13 0.1492, C14 0.1521
C19: H8 0.1089, C9 0.1516, H18 0.1088, H21 0.1087
C20: H10 0.1083, C11 0.1489, C13 0.1333

Double bonds: C11=O12, C13=C20

SMILES: CCC(=O)/C=C/[C@H](O)CCl

Atoms in the order of the SMILES: C19, C9, C11, O12, C20, C13, C17, O7, C14, Cl2


Positions:
H1 -0.3850 -0.0020 0.0673
H2 0.2185 0.1163 0.0685
H3 -0.0512 -0.1726 0.1889
P4 0.0394 0.0631 -0.0926
C5 0.1326 0.1682 0.0259
H6 0.2570 -0.0327 -0.1539
C7 -0.0298 -0.0745 0.1467
C8 -0.2901 -0.0544 0.0591
C9 0.1735 0.0135 -0.2067
H10 -0.2575 -0.0536 -0.0446
H11 0.2078 0.1030 -0.2586
S12 0.0269 -0.2370 -0.0644
H13 -0.3025 -0.1567 0.0938
H14 0.0664 0.2020 0.1054
H15 0.1679 0.2559 -0.0280
S16 -0.1736 0.0343 0.1638
C17 0.0160 -0.0894 0.0039
H18 0.1349 -0.0567 -0.2800
H19 0.0485 -0.0267 0.2058

Bonds of each atom but hydrogen, with their lengths:
P4: C5 0.1838, C9 0.1829, C17 0.1820
C5: H2 0.1090, P4 0.1838, H14 0.1088, H15 0.1088
C7: H3 0.1089, S16 0.1811, C17 0.1507, H19 0.1091
C8: H1 0.1087, H10 0.1087, H13 0.1087, S16 0.1800
C9: P4 0.1829, H6 0.1091, H11 0.1090, H18 0.1086
S12: C17 0.1630
S16: C7 0.1811, C8 0.1800
C17: P4 0.1820, C7 0.1507, S12 0.1630

Double bond: S12=C17

SMILES: CSCC(=S)P(C)C

Atoms in the order of the SMILES: C8, S16, C7, C17, S12, P4, C9, C5